Computed bond dissociation enthalpy by substituent (gas phase, 298.15 K, ±0.02 eV)

{"substituent": "dimethylamino", "molecule": "CN(C)C(C#N)C[SiH3]", "product": "CN(C)[C](C#N)C[SiH3] + [H]", "bond_dissociation_enthalpy_ev": 3.613}
{"substituent": "carbamoyl", "molecule": "N#CC(C[SiH3])C(N)=O", "product": "N#C[C](C[SiH3])C(N)=O + [H]", "bond_dissociation_enthalpy_ev": 3.658}
{"substituent": "acetoxy", "molecule": "CC(=O)OC(C#N)C[SiH3]", "product": "CC(=O)O[C](C#N)C[SiH3] + [H]", "bond_dissociation_enthalpy_ev": 3.912}
{"substituent": "H", "molecule": "N#CCC[SiH3]", "product": "N#C[CH]C[SiH3] + [H]", "bond_dissociation_enthalpy_ev": 3.915}
{"substituent": "chloro", "molecule": "N#CC(Cl)C[SiH3]", "product": "N#C[C](Cl)C[SiH3] + [H]", "bond_dissociation_enthalpy_ev": 3.759}
{"substituent": "allyl", "molecule": "C=CCC(C#N)C[SiH3]", "product": "C=CC[C](C#N)C[SiH3] + [H]", "bond_dissociation_enthalpy_ev": 3.812}

{"substituent": "methyl", "molecule": "CCC(=O)COS(=O)(=O)O", "product": "[CH2]C + O=[C]COS(=O)(=O)O", "bond_dissociation_enthalpy_ev": 3.852}
{"substituent": "formyl", "molecule": "O=CCC(=O)COS(=O)(=O)O", "product": "[CH2]C=O + O=[C]COS(=O)(=O)O", "bond_dissociation_enthalpy_ev": 3.426}
{"substituent": "amino", "molecule": "NCC(=O)COS(=O)(=O)O", "product": "[CH2]N + O=[C]COS(=O)(=O)O", "bond_dissociation_enthalpy_ev": 3.579}
{"substituent": "H", "molecule": "CC(=O)COS(=O)(=O)O", "product": "[CH3] + O=[C]COS(=O)(=O)O", "bond_dissociation_enthalpy_ev": 3.878}
{"substituent": "aminomethyl", "molecule": "NCCC(=O)COS(=O)(=O)O", "product": "[CH2]CN + O=[C]COS(=O)(=O)O", "bond_dissociation_enthalpy_ev": 3.982}
{"substituent": "trifluoromethyl", "molecule": "O=C(COS(=O)(=O)O)CC(F)(F)F", "product": "O=[C]COS(=O)(=O)O + [CH2]C(F)(F)F", "bond_dissociation_enthalpy_ev": 3.733}
{"substituent": "carbamoyl", "molecule": "NC(=O)CC(=O)COS(=O)(=O)O", "product": "[CH2]C(N)=O + O=[C]COS(=O)(=O)O", "bond_dissociation_enthalpy_ev": 3.850}